# Computed isomers (gas phase, 298.15 K)

## C2H6O3Si (±0.3 kcal/mol)

| isomer | enthalpy above the lowest of these (kcal/mol) |
| --- | --- |
| O=C(C[SiH3])OO | 74.2 |
| O=C(O)CO[SiH3] | 0.0 |

## C18H27N3O2S (±0.3 kcal/mol)

| isomer | enthalpy above the lowest of these (kcal/mol) |
| --- | --- |
| COc1cc(NC(C)=O)ccc1S[C@@H]1CNCNC[C@@H]2CCC[C@@H]21 | 2.8 |
| COc1cc(NC(C)=O)ccc1S[C@@H]1CNCNC[C@H]2CCC[C@@H]21 | 2.5 |
| COc1cc(NC(C)=O)ccc1S[C@@H]1CNCNC[C@H]2CCC[C@H]21 | 1.3 |
| COc1cc(NC(C)=O)ccc1S[C@@H]1CNCNC[C@@H]2CCC[C@H]21 | 0.0 |

## C8H11NO (±0.5 kcal/mol)

| isomer | enthalpy above the lowest of these (kcal/mol) |
| --- | --- |
| C#CC1(/C=N/O)CCCC1 | 71.3 |
| C=C(/C=C/COC)CC#N | 35.4 |
| C#C[C@@H]1CC(=O)N(CC)C1 | 22.9 |
| OCCNc1ccccc1 | 0.0 |

## C11H13NOS (±0.6 kcal/mol)

| isomer | enthalpy above the lowest of these (kcal/mol) |
| --- | --- |
| C=C[C@@H](O)S/C=C/c1ccc(N)cc1 | 29.5 |
| C=CCCC(=O)SCc1ccncc1 | 16.7 |
| O=C(N[C@@H](S)C1CC1)c1ccccc1 | 12.2 |
| O=C(CS)Nc1cccc(C2CC2)c1 | 11.6 |
| CSN1C[C@@H](c2ccccc2)CC1=O | 1.9 |
| CSC/C=C/c1cccc(C(N)=O)c1 | 0.0 |

## C8H12F3NO (±0.2 kcal/mol)

| isomer | enthalpy above the lowest of these (kcal/mol) |
| --- | --- |
| C=C[C@@H](OC/C=C\CN)C(F)(F)F | 1.4 |
| C=C[C@@H](OC/C=C/CN)C(F)(F)F | 0.0 |

## C10H11ClN2O (±0.6 kcal/mol)

| isomer | enthalpy above the lowest of these (kcal/mol) |
| --- | --- |
| C#C[C@@H](Cl)[C@@H](C)c1cnncc1OC | 80.8 |
| COc1ccc(C[C@@](N)(Cl)C#N)cc1 | 19.3 |
| NC/C=N/C(=O)Cc1ccc(Cl)cc1 | 13.7 |
| Nc1ccc([C@@H]2C(=O)N[C@@H]2CCl)cc1 | 4.2 |
| N#Cc1ccc([C@@](N)(O)CCCl)cc1 | 2.8 |
| CC(=O)N/C=N/Cc1ccc(Cl)cc1 | 0.0 |